Computed positions (Å), relaxed molecules. Atoms in the order of the SMILES, hydrogens last

C#CCC/C(O)=C\C(F)F:

18
C#CCC/C(O)=C\C(F)F
C -2.453 -1.067 -0.417
C -1.360 -1.196 -0.906
C -0.005 -1.320 -1.438
C 1.042 -0.774 -0.454
C 0.924 0.706 -0.281
O 1.429 1.346 -1.373
C 0.395 1.365 0.755
C -0.216 0.714 1.932
F 0.525 0.954 3.057
F -1.443 1.257 2.175
H -3.420 -0.948 0.003
H 0.070 -0.784 -2.384
H 0.210 -2.369 -1.643
H 2.037 -0.978 -0.849
H 0.952 -1.285 0.500
H 1.285 2.291 -1.283
H 0.374 2.447 0.763
H -0.344 -0.361 1.840

O/N=C(/CS)Oc1ccccc1:

21
O/N=C(/CS)Oc1ccccc1
O 2.217 0.889 0.579
N 1.343 1.684 1.325
C 0.262 1.070 1.608
C -0.754 1.746 2.458
S -2.304 2.057 1.563
O -0.048 -0.215 1.287
C 0.018 -0.634 -0.034
C -0.214 0.228 -1.094
C -0.202 -0.286 -2.387
C 0.029 -1.638 -2.611
C 0.251 -2.486 -1.531
C 0.248 -1.986 -0.234
H 2.965 1.477 0.451
H -0.958 1.143 3.340
H -0.374 2.714 2.767
H -2.595 0.770 1.340
H -0.398 1.276 -0.913
H -0.379 0.380 -3.220
H 0.034 -2.028 -3.618
H 0.432 -3.538 -1.694
H 0.424 -2.625 0.619

CC(=N)OCC(F)(F)F:

15
CC(=N)OCC(F)(F)F
C -0.159 2.256 0.724
C 0.517 1.048 0.162
N 1.713 0.901 -0.228
O -0.350 0.012 0.095
C 0.187 -1.181 -0.436
C -0.909 -2.213 -0.376
F -1.980 -1.851 -1.083
F -0.458 -3.366 -0.883
F -1.311 -2.447 0.873
H -0.982 2.548 0.074
H -0.577 2.024 1.701
H 0.542 3.081 0.812
H 2.229 1.765 -0.111
H 1.038 -1.527 0.148
H 0.499 -1.049 -1.470